Acidities, computed (gas phase, 298.15 K, ±0.5 kcal/mol)

**C#CCN1C(=O)CC(=O)NC1=O**

| ion formed | atom | deprotonation enthalpy (kcal/mol) |
| --- | --- | --- |
| C#CCn1c(=O)[cH-]c(=O)[nH]c1=O | C | 324.3 |
| C#CCN1C(=O)CC(=O)[N-]C1=O | N | 333.2 |
| [C-]#CCN1C(=O)CC(=O)NC1=O | C | 368.4 |

**C=CCN1C(=O)CC(=O)NC1=O**

| ion formed | atom | deprotonation enthalpy (kcal/mol) |
| --- | --- | --- |
| C=CCn1c(=O)[cH-]c(=O)[nH]c1=O | C | 325.9 |
| C=CCN1C(=O)CC(=O)[N-]C1=O | N | 334.6 |

**C=CN1C(=O)CC(=O)NC1=O**

| ion formed | atom | deprotonation enthalpy (kcal/mol) |
| --- | --- | --- |
| C=Cn1c(=O)[cH-]c(=O)[nH]c1=O | C | 322.1 |
| C=CN1C(=O)CC(=O)[N-]C1=O | N | 331.3 |

**CC(=O)ON1C(=O)CC(=O)NC1=O**

| ion formed | atom | deprotonation enthalpy (kcal/mol) |
| --- | --- | --- |
| CC(=O)On1c(=O)[cH-]c(=O)[nH]c1=O | C | 322.1 |
| CC(=O)ON1C(=O)CC(=O)[N-]C1=O | N | 330.0 |
| [CH2-]C(=O)ON1C(=O)CC(=O)NC1=O | C | 352.9 |